Bonds broken and formed (calculated, gas phase, 298.15 K, bond dissociation enthalpies in kcal/mol, ±0.6 kcal/mol):

CC(C)(C)C1CCN(CO)C(=O)C1 + CCl -> CN1CCC(C(C)(C)C)CC1=O + OCCl; broken N-C in CC(C)(C)C1CCN(CO)C(=O)C1 95.6, C-Cl in CCl 83.6; formed N-C in CN1CCC(C(C)(C)C)CC1=O 92.0, C-Cl in OCCl 83.2; ΔH 179.2 - 175.2 = 4.0 kcal/mol

NC(=O)CC(=O)NCF + F -> O=C(CF)NCF + NC=O; broken C-C in NC(=O)CC(=O)NCF 85.6, F-H in F 136.3; formed C-F in O=C(CF)NCF 108.0, C-H in NC=O 93.8; ΔH 221.9 - 201.8 = 20.1 kcal/mol

C#Cc1cc(Cl)c(S(C)(=O)=O)o1 + C -> C#CC + CS(=O)(=O)c1occc1Cl; broken C-C in C#Cc1cc(Cl)c(S(C)(=O)=O)o1 146.0, C-H in C 104.7; formed C-C in C#CC 126.2, C-H in CS(=O)(=O)c1occc1Cl 120.1; ΔH 250.7 - 246.3 = 4.4 kcal/mol